Imine formation with methylamine with CN by substituent (computed, isolated molecules, 298.15 K, machine-learned potential, ±0.7 kcal/mol)

{"substituent": "carbamoyl", "molecule": "NC(=O)CC(=O)C(O)S", "product": "CN=C(CC(N)=O)C(O)S + O", "reaction_enthalpy_kcal_per_mol": -2.6}
{"substituent": "H", "molecule": "CC(=O)C(O)S", "product": "CN=C(C)C(O)S + O", "reaction_enthalpy_kcal_per_mol": -2.5}
{"substituent": "trifluoromethoxy", "molecule": "O=C(COC(F)(F)F)C(O)S", "product": "CN=C(COC(F)(F)F)C(O)S + O", "reaction_enthalpy_kcal_per_mol": -2.5}
{"substituent": "silyl", "molecule": "O=C(C[SiH3])C(O)S", "product": "CN=C(C[SiH3])C(O)S + O", "reaction_enthalpy_kcal_per_mol": -2.2}
{"substituent": "phenyl", "molecule": "O=C(Cc1ccccc1)C(O)S", "product": "CN=C(Cc1ccccc1)C(O)S + O", "reaction_enthalpy_kcal_per_mol": -1.9}
{"substituent": "chloromethyl", "molecule": "O=C(CCCl)C(O)S", "product": "CN=C(CCCl)C(O)S + O", "reaction_enthalpy_kcal_per_mol": -1.7}
{"substituent": "methyl", "molecule": "CCC(=O)C(O)S", "product": "CCC(=NC)C(O)S + O", "reaction_enthalpy_kcal_per_mol": 3.0}